A distorted molecule: calculated forces (eV/Å, ±0.009) and positions (Å); atoms in the order of the SMILES, hydrogens last

CC(C)C[C@@H](N)CN:

Energy above the relaxed shape: 0.98 eV

atom	Fx (eV/Å)	Fy (eV/Å)	Fz (eV/Å)	x (Å)	y (Å)	z (Å)
C1	2.60	-0.21	-2.35	0.97	-1.22	-1.65
C2	0.33	0.01	-0.27	0.70	0.25	-1.35
C3	-0.03	0.04	0.00	0.40	1.01	-2.64
C4	-0.08	-0.12	-0.01	-0.45	0.42	-0.36
C5	0.05	0.01	0.02	-0.22	-0.18	1.03
N6	-0.02	0.00	0.01	0.94	0.35	1.74
C7	-0.04	0.06	0.01	-1.45	0.03	1.91
N8	0.01	-0.02	-0.01	-1.39	-0.59	3.23
H9	0.18	-0.04	-0.23	0.08	-1.69	-2.06
H10	0.24	-0.02	-0.20	1.27	-1.78	-0.77
H11	-3.25	0.37	3.02	2.00	-1.35	-2.62
H12	-0.02	-0.01	-0.01	1.60	0.68	-0.91
H13	0.01	0.00	0.00	-0.51	0.61	-3.11
H14	-0.01	-0.01	0.03	1.22	0.91	-3.35
H15	-0.01	-0.01	0.01	0.23	2.07	-2.44
H16	0.00	0.02	0.02	-1.35	-0.02	-0.79
H17	0.02	0.00	-0.02	-0.65	1.49	-0.23
H18	0.00	-0.02	0.00	-0.06	-1.26	0.94
H19	0.00	0.00	0.00	0.92	1.36	1.73
H20	0.02	-0.01	-0.01	1.80	0.07	1.29
H21	0.00	0.00	0.00	-2.34	-0.33	1.39
H22	0.01	-0.04	-0.01	-1.59	1.11	2.05
H23	0.00	0.01	0.01	-1.43	-1.60	3.13
H24	-0.01	0.00	0.00	-0.48	-0.38	3.63

Bond to hydrogen, length, relaxed length, force on H away from its neighbour:
C1–H9 1.09 1.09 -0.04
C1–H10 1.09 1.09 -0.09
C1–H11 1.42 1.09 -4.45
C2–H12 1.09 1.09 -0.02
C3–H13 1.10 1.10 -0.01
C3–H14 1.09 1.09 -0.03
C3–H15 1.09 1.09 -0.01
C4–H16 1.09 1.09 -0.02
C4–H17 1.10 1.10 -0.01
C5–H18 1.10 1.10 0.02
N6–H19 1.01 1.01 0.00
N6–H20 1.01 1.01 0.02
C7–H21 1.09 1.09 0.00
C7–H22 1.10 1.10 -0.04
N8–H23 1.02 1.02 -0.01
N8–H24 1.02 1.02 -0.01